## Enthalpies of homolysis (calculated, gas phase, 298.15 K, ±2 kJ/mol)

### COC1CCCCNN1

{"bond": "C-O", "radicals_formed": "[CH3] + [O]C1CCCCNN1", "enthalpy_of_homolysis_kj_per_mol": 351}
{"bond": "C-O", "radicals_formed": "C[O] + [CH]1CCCCNN1", "enthalpy_of_homolysis_kj_per_mol": 343}
{"bond": "C-H", "radicals_formed": "[CH2]OC1CCCCNN1 + [H]", "enthalpy_of_homolysis_kj_per_mol": 396}
{"bond": "C-H", "radicals_formed": "CO[C]1CCCCNN1 + [H]", "enthalpy_of_homolysis_kj_per_mol": 386}
{"bond": "C-H", "radicals_formed": "COC1[CH]CCCNN1 + [H]", "enthalpy_of_homolysis_kj_per_mol": 409}
{"bond": "C-H", "radicals_formed": "COC1C[CH]CCNN1 + [H]", "enthalpy_of_homolysis_kj_per_mol": 403}
{"bond": "C-H", "radicals_formed": "COC1CC[CH]CNN1 + [H]", "enthalpy_of_homolysis_kj_per_mol": 402}
{"bond": "C-H", "radicals_formed": "COC1CCC[CH]NN1 + [H]", "enthalpy_of_homolysis_kj_per_mol": 378}
{"bond": "N-H", "radicals_formed": "COC1CCCC[N]N1 + [H]", "enthalpy_of_homolysis_kj_per_mol": 355}
{"bond": "N-H", "radicals_formed": "COC1CCCCN[N]1 + [H]", "enthalpy_of_homolysis_kj_per_mol": 353}

### COC1CCCN1

{"bond": "C-O", "radicals_formed": "[CH3] + [O]C1CCCN1", "enthalpy_of_homolysis_kj_per_mol": 344}
{"bond": "C-O", "radicals_formed": "C[O] + [CH]1CCCN1", "enthalpy_of_homolysis_kj_per_mol": 350}
{"bond": "C-H", "radicals_formed": "[CH2]OC1CCCN1 + [H]", "enthalpy_of_homolysis_kj_per_mol": 396}
{"bond": "C-H", "radicals_formed": "CO[C]1CCCN1 + [H]", "enthalpy_of_homolysis_kj_per_mol": 392}
{"bond": "C-H", "radicals_formed": "COC1[CH]CCN1 + [H]", "enthalpy_of_homolysis_kj_per_mol": 411}
{"bond": "C-H", "radicals_formed": "COC1C[CH]CN1 + [H]", "enthalpy_of_homolysis_kj_per_mol": 408}
{"bond": "C-H", "radicals_formed": "COC1CC[CH]N1 + [H]", "enthalpy_of_homolysis_kj_per_mol": 384}
{"bond": "N-H", "radicals_formed": "COC1CCC[N]1 + [H]", "enthalpy_of_homolysis_kj_per_mol": 397}

### COC1CCCOC2NCSC12

{"bond": "C-O", "radicals_formed": "[CH3] + [O]C1CCCOC2NCSC12", "enthalpy_of_homolysis_kj_per_mol": 348}
{"bond": "C-O", "radicals_formed": "C[O] + [CH]1CCCOC2NCSC12", "enthalpy_of_homolysis_kj_per_mol": 353}
{"bond": "C-H", "radicals_formed": "[CH2]OC1CCCOC2NCSC12 + [H]", "enthalpy_of_homolysis_kj_per_mol": 403}
{"bond": "C-H", "radicals_formed": "CO[C]1CCCOC2NCSC12 + [H]", "enthalpy_of_homolysis_kj_per_mol": 392}
{"bond": "C-H", "radicals_formed": "COC1[CH]CCOC2NCSC12 + [H]", "enthalpy_of_homolysis_kj_per_mol": 410}
{"bond": "C-H", "radicals_formed": "COC1C[CH]COC2NCSC12 + [H]", "enthalpy_of_homolysis_kj_per_mol": 409}
{"bond": "C-H", "radicals_formed": "COC1CC[CH]OC2NCSC12 + [H]", "enthalpy_of_homolysis_kj_per_mol": 408}
{"bond": "C-H", "radicals_formed": "COC1CCCO[C]2NCSC21 + [H]", "enthalpy_of_homolysis_kj_per_mol": 390}
{"bond": "N-H", "radicals_formed": "COC1CCCOC2[N]CSC12 + [H]", "enthalpy_of_homolysis_kj_per_mol": 406}
{"bond": "C-H", "radicals_formed": "COC1CCCOC2N[CH]SC12 + [H]", "enthalpy_of_homolysis_kj_per_mol": 370}
{"bond": "C-H", "radicals_formed": "COC1CCCOC2NCS[C]12 + [H]", "enthalpy_of_homolysis_kj_per_mol": 371}

### COC1CCCOCC1

{"bond": "C-O", "radicals_formed": "[CH3] + [O]C1CCCOCC1", "enthalpy_of_homolysis_kj_per_mol": 349}
{"bond": "C-O", "radicals_formed": "C[O] + [CH]1CCCOCC1", "enthalpy_of_homolysis_kj_per_mol": 352}
{"bond": "C-H", "radicals_formed": "[CH2]OC1CCCOCC1 + [H]", "enthalpy_of_homolysis_kj_per_mol": 398}
{"bond": "C-H", "radicals_formed": "CO[C]1CCCOCC1 + [H]", "enthalpy_of_homolysis_kj_per_mol": 392}
{"bond": "C-H", "radicals_formed": "COC1[CH]CCOCC1 + [H]", "enthalpy_of_homolysis_kj_per_mol": 407}
{"bond": "C-H", "radicals_formed": "COC1C[CH]COCC1 + [H]", "enthalpy_of_homolysis_kj_per_mol": 403}
{"bond": "C-H", "radicals_formed": "COC1CC[CH]OCC1 + [H]", "enthalpy_of_homolysis_kj_per_mol": 401}
{"bond": "C-H", "radicals_formed": "COC1C[CH]OCCC1 + [H]", "enthalpy_of_homolysis_kj_per_mol": 391}
{"bond": "C-H", "radicals_formed": "COC1[CH]COCCC1 + [H]", "enthalpy_of_homolysis_kj_per_mol": 404}